**Isomers, calculated (gas phase, 298.15 K)**

**C12H15N3OS (±1.1 kJ/mol)**

isomer: ΔH relative to the lowest isomer listed (kJ/mol)
- O=C(c1ccnnc1)[C@@H]1CC[C@H]2NCSC[C@H]21: 0.0
- O=C(c1ccnnc1)[C@@H]1CC[C@@H]2NCSC[C@H]21: 0.0
- O=C(c1ccnnc1)[C@@H]1CC[C@H]2NCSC[C@@H]21: 5.0
- O=C(c1ccnnc1)[C@@H]1CC[C@@H]2NCSC[C@@H]21: 7.9

**C15H17N3O (±3 kJ/mol)**

- CN(C)c1cccc(NC(=O)Nc2ccccc2)c1: 0.0
- CC(=O)[C@@]1(C#Cc2cnccn2)CC[C@H]2CCN[C@H]21: 235.7

**C3H6BrNO4S (±1.9 kJ/mol)**

- O=C(O)CS(=O)(=O)NCBr: 0.0
- CS(=O)(=O)N[C@@H](Br)C(=O)O: 6.1
- O=C(O)CNS(=O)(=O)CBr: 17.5

**C6H11NO2 (±1.7 kJ/mol)**

- N[C@@H]1CCC[C@H](C=O)O1: 0.0
- NC[C@@H]1CO[C@@H](C=O)C1: 51.0

**C4H8FNO (±1.4 kJ/mol)**

- CC(=O)[C@@H](F)CN: 0.0
- CC/C(CF)=N\O: 142.8
- FCN1CCCO1: 172.4
- C[C@@H](CCF)N=O: 204.8

**C4H10O2S (±1.4 kJ/mol)**

- CSC(CO)CO: 0.0
- OCCSCCO: 0.8
- COCSCCO: 35.6
- COCSCOC: 83.6